Computed conformers (isolated molecules, atoms numbered as in the SMILES, hydrogens last, ±0.4 kJ/mol):

CC(=O)N/C=C/C(=O)OCNC(C)=O

| conformer | shape | relative energy (kJ/mol) |
| --- | --- | --- |
| 1 | C1-C2-N4-C5 0°; C2-N4-C5-C6 180°; C5-C6-C7-O8 -179°; C6-C7-O9-C10 -180°; C7-O9-C10-N11 68° | 0.0 |
| 2 | C1-C2-N4-C5 -176°; C2-N4-C5-C6 0°; C5-C6-C7-O8 1°; C6-C7-O9-C10 178°; C7-O9-C10-N11 69° | 2.7 |
| 3 | C1-C2-N4-C5 176°; C2-N4-C5-C6 0°; C5-C6-C7-O8 176°; C6-C7-O9-C10 179°; C7-O9-C10-N11 -69° | 4.2 |
| 4 | C1-C2-N4-C5 0°; C2-N4-C5-C6 180°; C5-C6-C7-O8 -1°; C6-C7-O9-C10 179°; C7-O9-C10-N11 178° | 11.0 |
| 5 | C1-C2-N4-C5 0°; C2-N4-C5-C6 180°; C5-C6-C7-O8 180°; C6-C7-O9-C10 -180°; C7-O9-C10-N11 72° | 11.2 |

CC(=O)N/C=C\C(=O)OCNC(C)=O

| conformer | shape | relative energy (kJ/mol) |
| --- | --- | --- |
| 1 | C1-C2-N4-C5 -178°; C2-N4-C5-C6 -179°; C5-C6-C7-O8 -1°; C6-C7-O9-C10 -178°; C7-O9-C10-N11 -69°; hydrogen bond N4-H···O8 1.97 Å | 0.0 |
| 2 | C1-C2-N4-C5 -180°; C2-N4-C5-C6 176°; C5-C6-C7-O8 -156°; C6-C7-O9-C10 -165°; C7-O9-C10-N11 70° | 2.5 |
| 3 | C1-C2-N4-C5 -180°; C2-N4-C5-C6 -176°; C5-C6-C7-O8 156°; C6-C7-O9-C10 166°; C7-O9-C10-N11 -72° | 2.6 |
| 4 | C1-C2-N4-C5 -180°; C2-N4-C5-C6 180°; C5-C6-C7-O8 0°; C6-C7-O9-C10 179°; C7-O9-C10-N11 179°; hydrogen bond N4-H···O8 1.96 Å | 10.0 |
| 5 | C1-C2-N4-C5 0°; C2-N4-C5-C6 179°; C5-C6-C7-O8 1°; C6-C7-O9-C10 179°; C7-O9-C10-N11 69°; hydrogen bond N4-H···O8 1.99 Å | 10.8 |

CC(=O)N/C=C/C(=O)OCOc1ccccc1

| conformer | shape | relative energy (kJ/mol) |
| --- | --- | --- |
| 1 | C1-C2-N4-C5 -1°; C2-N4-C5-C6 180°; C5-C6-C7-O8 -1°; C6-C7-O9-C10 -176°; C7-O9-C10-O11 83° | 0.0 |
| 2 | C1-C2-N4-C5 179°; C2-N4-C5-C6 -180°; C5-C6-C7-O8 1°; C6-C7-O9-C10 -175°; C7-O9-C10-O11 84° | 0.2 |
| 3 | C1-C2-N4-C5 0°; C2-N4-C5-C6 -179°; C5-C6-C7-O8 -1°; C6-C7-O9-C10 -179°; C7-O9-C10-O11 173° | 3.8 |